Acidities, calculated (gas phase, 298.15 K, ±1.8 kJ/mol)

**CCC=CCCO**

{"ion_formed": "CCC=CCC[O-]", "atom": "O", "deprotonation_enthalpy_kj_per_mol": 1568}

**CC(C)c1nc(O)co1**

{"ion_formed": "CC(C)c1nc([O-])co1", "atom": "O", "deprotonation_enthalpy_kj_per_mol": 1468}

**C=NCCN**

{"ion_formed": "C=NCC[NH-]", "atom": "N", "deprotonation_enthalpy_kj_per_mol": 1640}